Enthalpies of homolysis (computed, gas phase, 298.15 K, machine-learned potential, ±2 kJ/mol):

CNc1ncnc(S)n1

bond: radicals formed; enthalpy of homolysis (kJ/mol)
- C-N: C[NH] + Sc1n[c]ncn1; 469
- C-H: CNc1n[c]nc(S)n1 + hydrogen atom, [H]; 450
- N-H: C[N]c1ncnc(S)n1 + hydrogen atom, [H]; 446
- C-H: [CH2]Nc1ncnc(S)n1 + hydrogen atom, [H]; 389
- C-N: methyl radical, [CH3] + [NH]c1ncnc(S)n1; 388
- S-H: CNc1ncnc([S])n1 + hydrogen atom, [H]; 376
- C-S: CNc1n[c]ncn1 + sulfanyl radical, [SH]; 365

OB(O)c1nccc(Cl)n1

- B-O: hydroxyl radical, [OH] + O[B]c1nccc(Cl)n1; 643
- O-H: [O]B(O)c1nccc(Cl)n1 + hydrogen atom, [H]; 497
- C-B: O[B]O + Clc1ccn[c]n1; 485
- C-H: OB(O)c1nc[c]c(Cl)n1 + hydrogen atom, [H]; 484
- C-H: OB(O)c1n[c]cc(Cl)n1 + hydrogen atom, [H]; 451
- C-Cl: OB(O)c1n[c]ccn1 + chlorine atom, [Cl]; 386